Torsional profiles (computed, isolated molecules, the rest relaxed at each angle, atoms numbered as in the SMILES, hydrogens last, from a machine-learned potential, ±0.004 eV):

C#CC/C=C/O

C2-C3-C4-C5 angle (degrees)  relative energy (eV)
0                            0.000
60                           0.109
120                          0.010
180                          0.104
240                          0.010
300                          0.109

CC1(c2ccc(Cl)cc2)OCCO1

C1-C2-C3-C4 angle (degrees)  relative energy (eV)
0                            0.153
60                           0.034
120                          0.032
180                          0.153
240                          0.032
300                          0.034

C#CCc1cncs1

C2-C3-C4-C5 angle (degrees)  relative energy (eV)
0                            0.000
60                           0.057
120                          0.009
180                          0.035
240                          0.009
300                          0.057